Reaction thermochemistry (computed, isolated molecules, 298.15 K, from a machine-learned potential, ±0.8 kcal/mol)

| reaction | reaction enthalpy (kcal/mol) | Gibbs energy of reaction (kcal/mol) | log10 K |
| --- | --- | --- | --- |
| C=CC=C(C(=O)C=C)C1CO1 + Cl → C=CC(=O)C(C(Cl)C=C)C1CO1 | -8.2 | 3.0 | -2.2 |
| C=CC=C(C(=O)C=C)C1CO1 + BrBr → C=CC=C(C(=O)C(Br)CBr)C1CO1 | -26.2 | -13.9 | 10.2 |
| C=CC=C(C(=O)C=C)C1CO1 + ClCl → C=CC=C(C(=O)C=C)C1OC1Cl + Cl | -30.8 | -29.8 | 21.8 |
| C=CC=C(C(=O)C=C)C1CO1 + [H][H] → C=CCC(C(=O)C=C)C1CO1 | -23.9 | -15.1 | 11.0 |
| C=CC=C(C(=O)C=C)C1CO1 + O → C=CCC(O)(C(=O)C=C)C1CO1 | -8.3 | 3.4 | -2.5 |
| C=CC=C(C(=O)C=C)C1CO1 + Br → C=CC(=O)C(=CCCBr)C1CO1 | -12.7 | -2.1 | 1.5 |
| C=CC=C(C(=O)C=C)C1CO1 + CO → C=CC=C(C1CO1)C(O)(C=C)OC | -4.7 | 8.8 | -6.4 |
| C=CC=C(C(=O)C=C)C1CO1 + C → C=CC=CC(=O)C=C + CC1CO1 | 2.5 | 0.4 | -0.3 |
| C=CC=C(C(=O)C=O)S(C)(=O)=O + ClCl → C=CC=C(C(=O)C=O)S(=O)(=O)CCl + Cl | -22.9 | -22.0 | 16.1 |
| C=CC=C(C(=O)C=O)S(C)(=O)=O + NO → C=CC=C(C(=O)C=NO)S(C)(=O)=O + O | -16.6 | -15.2 | 11.1 |
| C=CC=C(C(=O)C=O)S(C)(=O)=O + C#N → C=CC=C(C(O)(C#N)C=O)S(C)(=O)=O | -11.7 | 0.3 | -0.2 |
| C=CC=C(C(=O)C=O)S(C)(=O)=O + O → CC(O)C=C(C(=O)C=O)S(C)(=O)=O | -8.5 | 2.6 | -1.9 |
| C=CC=C(C(=O)C=O)S(C)(=O)=O + C=C → CS(=O)(=O)C1(C(=O)C=O)C=CCCC1 | -40.6 | -26.0 | 19.1 |
| C=CC=C(C(=O)C=O)S(C)(=O)=O + [H][H] → C=CC=C(C(O)C=O)S(C)(=O)=O | -21.1 | -11.9 | 8.7 |
| C=CC=C(C(=O)C=O)S(C)(=O)=O + C → C=CC=C(C=O)S(C)(=O)=O + CC=O | 1.6 | -1.0 | 0.8 |
| C=CC=C(C(=O)C=O)S(C)(=O)=O + C#N → C=CC=C(C(=O)C(O)C#N)S(C)(=O)=O | -17.0 | -4.9 | 3.6 |
| C=CC=C(C(=O)CC#N)C(F)F + BrBr → N#CCC(=O)C(=CC(Br)CBr)C(F)F | -20.8 | -9.0 | 6.6 |
| C=CC=C(C(=O)CC#N)C(F)F + CN → C=CC=C(C(CC#N)=NC)C(F)F + O | -1.5 | -0.1 | 0.1 |
| C=CC=C(C(=O)CC#N)C(F)F + Br → C=CC(Br)C(C(=O)CC#N)C(F)F | -11.5 | -0.6 | 0.5 |
| C=CC=C(C(=O)CC#N)C(F)F + [H][H] → C=CC=C(C(F)F)C(O)CC#N | -16.2 | -7.5 | 5.5 |
| C=CC=C(C(=O)CC#N)C(F)F + C=C → N#CCC(=O)C1(C(F)F)C=CCCC1 | -41.0 | -26.4 | 19.4 |
| C=CC=C(C(=O)CC#N)C(F)F + O → C=CC=C(C(F)F)C(O)(O)CC#N | -5.7 | 6.4 | -4.7 |
| C=CC=C(C(=O)CC#N)C(F)F + O → C=CC(O)C(C(=O)CC#N)C(F)F | -6.0 | 5.8 | -4.2 |
| C=CC=C(C(=O)CC#N)C(F)F + C → C=CC=C(C(C)=O)C(F)F + CC#N | -2.8 | -4.3 | 3.1 |
| C=CC=C(C(=O)CC(C)=O)C1CCC1 + C=CC=C → CC(=O)CC(=O)C(=CC1CC=CCC1)C1CCC1 | -34.5 | -20.1 | 14.8 |
| C=CC=C(C(=O)CC(C)=O)C1CCC1 + [H][H] → C=CC=C(C(=O)CC(C)O)C1CCC1 | -14.3 | -4.8 | 3.5 |
| C=CC=C(C(=O)CC(C)=O)C1CCC1 + O → C=CC=C(C1CCC1)C(O)(O)CC(C)=O | -3.7 | 8.5 | -6.2 |
| C=CC=C(C(=O)CC(C)=O)C1CCC1 + CO → C=CC=C(C(=O)CC(C)(O)OC)C1CCC1 | -9.5 | 4.5 | -3.3 |
| C=CC=C(C(=O)CC(C)=O)C1CCC1 + C#N → C=CC=C(C1CCC1)C(O)(C#N)CC(C)=O | -8.4 | 3.5 | -2.5 |
| C=CC=C(C(=O)CC(C)=O)C1CCC1 + BrBr → C=CC(Br)C(Br)(C(=O)CC(C)=O)C1CCC1 | -19.9 | -7.7 | 5.7 |
| C=CC=C(C(=O)CC(C)=O)C1CCC1 + O → C=CCC(O)(C(=O)CC(C)=O)C1CCC1 | -8.1 | 3.7 | -2.7 |
| C=CC=C(C(=O)CC(C)=O)C1CCC1 + NO → C=CC=C(C(=O)CC(C)=NO)C1CCC1 + O | -10.7 | -9.2 | 6.7 |
| C=CC=C(C(=O)CCO)S(C)(=O)=O + Br → CC(Br)C=C(C(=O)CCO)S(C)(=O)=O | -13.7 | -2.4 | 1.8 |
| C=CC=C(C(=O)CCO)S(C)(=O)=O + C=CC=C → CS(=O)(=O)C(=CC1CC=CCC1)C(=O)CCO | -36.8 | -21.6 | 15.9 |
| C=CC=C(C(=O)CCO)S(C)(=O)=O → C=CC=C(C(=O)CC=O)S(C)(=O)=O + [H][H] | 19.8 | 11.1 | -8.1 |
| C=CC=C(C(=O)CCO)S(C)(=O)=O + CO → C=CC=C(C(O)(CCO)OC)S(C)(=O)=O | -5.3 | 9.0 | -6.6 |
| C=CC=C(C(=O)CCO)S(C)(=O)=O + C#N → C=CC=C(C(O)(C#N)CCO)S(C)(=O)=O | -6.2 | 5.2 | -3.8 |
| C=CC=C(C(=O)CCO)S(C)(=O)=O + ClCl → C=CC=C(C(=O)C(Cl)CO)S(C)(=O)=O + Cl | -24.9 | -24.0 | 17.6 |
| C=CC=C(C(=O)CCO)S(C)(=O)=O + [H][H] → C=CCC(C(=O)CCO)S(C)(=O)=O | -27.3 | -19.3 | 14.1 |
| C=CC=C(C(=O)CCO)S(C)(=O)=O + BrBr → CS(=O)(=O)C(=CC(Br)CBr)C(=O)CCO | -23.9 | -12.2 | 8.9 |
| C=CC=C(C(=O)CCO)c1ccc(N)cc1 + ClCl → C=CC=C(C(=O)CC(O)Cl)c1ccc(N)cc1 + Cl | -33.9 | -32.6 | 23.9 |
| C=CC=C(C(=O)CCO)c1ccc(N)cc1 + BrBr → Nc1ccc(C(=CC(Br)CBr)C(=O)CCO)cc1 | -24.0 | -12.0 | 8.8 |
| C=CC=C(C(=O)CCO)c1ccc(N)cc1 → C=CC=C(C(=O)C=C)c1ccc(N)cc1 + O | 11.0 | -0.5 | 0.4 |
| C=CC=C(C(=O)CCO)c1ccc(N)cc1 + ClCl → C=CC=C(C(=O)CCO)c1ccc(N)c(Cl)c1 + Cl | -30.1 | -29.0 | 21.2 |
| C=CC=C(C(=O)CCO)c1ccc(N)cc1 + [H][H] → C=CC=C(c1ccc(N)cc1)C(O)CCO | -9.4 | -0.9 | 0.6 |
| C=CC=C(C(=O)CCO)c1ccc(N)cc1 + [H][H] → CCC=C(C(=O)CCO)c1ccc(N)cc1 | -25.9 | -17.6 | 12.9 |
| C=CC=C(C(=O)CCO)c1ccc(N)cc1 + C=C → Nc1ccc(C2(C(=O)CCO)C=CCCC2)cc1 | -36.8 | -22.2 | 16.3 |
| C=CC=C(C(=O)CCO)c1ccc(N)cc1 + O[N+](=O)[O-] → C=CC=C(C(=O)CCO)c1ccc(N)c([N+](=O)[O-])c1 + O | -32.1 | -29.9 | 21.9 |